# Calculated conformers (isolated molecules, atoms numbered as in the SMILES, hydrogens last, machine-learned potential, ±0.1 kcal/mol)

## C=C[C@H]1OCC[C@](O)(/C=C/C2CCCCCCC2)[C@H]1O

{"conformer": "1", "shape": "C1-C2-C3-O4 130°; C6-C7-O8-H29 176°; C6-C7-C9-C10 113°; C9-C10-C11-C12 -110°; C7-C19-O20-H48 104°; C2 on C3 axial; O8 on C7 axial; C9 on C7 equatorial; O20 on C19 equatorial", "relative_energy_kcal_per_mol": 0.00}
{"conformer": "2", "shape": "C1-C2-C3-O4 122°; C6-C7-O8-H29 156°; C6-C7-C9-C10 122°; C9-C10-C11-C12 110°; C7-C19-O20-H48 -61°; C2 on C3 axial; O8 on C7 axial; C9 on C7 equatorial; O20 on C19 equatorial; hydrogen bond O8-H···O20 2.21 Å", "relative_energy_kcal_per_mol": 1.78}
{"conformer": "3", "shape": "C1-C2-C3-O4 128°; C6-C7-O8-H29 -177°; C6-C7-C9-C10 -120°; C9-C10-C11-C12 1°; C7-C19-O20-H48 101°; C2 on C3 axial; O8 on C7 axial; C9 on C7 equatorial; O20 on C19 equatorial", "relative_energy_kcal_per_mol": 2.08}
{"conformer": "4", "shape": "C1-C2-C3-O4 130°; C6-C7-O8-H29 -177°; C6-C7-C9-C10 -126°; C9-C10-C11-C12 -127°; C7-C19-O20-H48 101°; C2 on C3 axial; O8 on C7 axial; C9 on C7 equatorial; O20 on C19 equatorial", "relative_energy_kcal_per_mol": 2.21}
{"conformer": "5", "shape": "C1-C2-C3-O4 23°; C6-C7-O8-H29 168°; C6-C7-C9-C10 -7°; C9-C10-C11-C12 -121°; C7-C19-O20-H48 -171°; C2 on C3 axial; O8 on C7 axial; C9 on C7 equatorial; O20 on C19 equatorial", "relative_energy_kcal_per_mol": 2.74}

## C=C[C@H]1OCC[C@](O)(/C=C/C2CCCCCCC2)[C@@H]1O

{"conformer": "1", "shape": "C1-C2-C3-O4 1°; C6-C7-O8-H29 -83°; C6-C7-C9-C10 17°; C9-C10-C11-C12 -120°; C7-C19-O20-H48 54°; C2 on C3 equatorial; O8 on C7 equatorial; C9 on C7 axial; O20 on C19 equatorial", "relative_energy_kcal_per_mol": 0.00}
{"conformer": "2", "shape": "C1-C2-C3-O4 123°; C6-C7-O8-H29 -167°; C6-C7-C9-C10 -127°; C9-C10-C11-C12 -114°; C7-C19-O20-H48 -85°; C2 on C3 axial; O8 on C7 axial; C9 on C7 equatorial; O20 on C19 axial", "relative_energy_kcal_per_mol": 1.41}
{"conformer": "3", "shape": "C1-C2-C3-O4 15°; C6-C7-O8-H29 55°; C6-C7-C9-C10 -122°; C9-C10-C11-C12 -120°; C7-C19-O20-H48 -84°; C2 on C3 axial; O8 on C7 axial; C9 on C7 equatorial; O20 on C19 axial", "relative_energy_kcal_per_mol": 2.43}
{"conformer": "4", "shape": "C1-C2-C3-O4 -127°; C6-C7-O8-H29 -85°; C6-C7-C9-C10 20°; C9-C10-C11-C12 16°; C7-C19-O20-H48 51°; C2 on C3 equatorial; O8 on C7 equatorial; C9 on C7 axial; O20 on C19 equatorial", "relative_energy_kcal_per_mol": 2.90}
{"conformer": "5", "shape": "C1-C2-C3-O4 123°; C6-C7-O8-H29 -137°; C6-C7-C9-C10 -136°; C9-C10-C11-C12 -117°; C7-C19-O20-H48 60°; C2 on C3 equatorial; O8 on C7 equatorial; C9 on C7 axial; O20 on C19 equatorial", "relative_energy_kcal_per_mol": 2.98}

## C=C[C@H]1OCC[C@](O)(/C=C\C2CCCCCCC2)[C@@H]1O

{"conformer": "1", "shape": "C1-C2-C3-O4 0°; C6-C7-O8-H29 -87°; C6-C7-C9-C10 16°; C9-C10-C11-C12 -121°; C7-C19-O20-H48 54°; C2 on C3 equatorial; O8 on C7 equatorial; C9 on C7 axial; O20 on C19 equatorial", "relative_energy_kcal_per_mol": 0.00}
{"conformer": "2", "shape": "C1-C2-C3-O4 23°; C6-C7-O8-H29 -83°; C6-C7-C9-C10 165°; C9-C10-C11-C12 -115°; C7-C19-O20-H48 -87°; C2 on C3 axial; O8 on C7 axial; C9 on C7 equatorial; O20 on C19 axial", "relative_energy_kcal_per_mol": 0.43}
{"conformer": "3", "shape": "C1-C2-C3-O4 -6°; C6-C7-O8-H29 177°; C6-C7-C9-C10 -129°; C9-C10-C11-C12 -110°; C7-C19-O20-H48 149°; C2 on C3 equatorial; O8 on C7 equatorial; C9 on C7 axial; O20 on C19 equatorial", "relative_energy_kcal_per_mol": 1.28}
{"conformer": "4", "shape": "C1-C2-C3-O4 -157°; C6-C7-O8-H29 75°; C6-C7-C9-C10 161°; C9-C10-C11-C12 -106°; C7-C19-O20-H48 -83°; C2 on C3 axial; O8 on C7 axial; C9 on C7 equatorial; O20 on C19 axial", "relative_energy_kcal_per_mol": 1.71}
{"conformer": "5", "shape": "C1-C2-C3-O4 140°; C6-C7-O8-H29 171°; C6-C7-C9-C10 118°; C9-C10-C11-C12 61°; C7-C19-O20-H48 180°; C2 on C3 equatorial; O8 on C7 equatorial; C9 on C7 axial; O20 on C19 equatorial", "relative_energy_kcal_per_mol": 2.33}

## CC(=O)N[C@H]1C(=O)NC(=O)[C@@H]1N(C)C

{"conformer": "1", "shape": "C1-C2-N4-C5 174°; C2-N4-C5-C6 -52°; C9-C11-N12-C13 -45°", "relative_energy_kcal_per_mol": 0.00}
{"conformer": "2", "shape": "C1-C2-N4-C5 174°; C2-N4-C5-C6 -52°; C9-C11-N12-C13 -178°", "relative_energy_kcal_per_mol": 1.61}
{"conformer": "3", "shape": "C1-C2-N4-C5 -168°; C2-N4-C5-C6 137°; C9-C11-N12-C13 163°", "relative_energy_kcal_per_mol": 1.72}
{"conformer": "4", "shape": "C1-C2-N4-C5 -169°; C2-N4-C5-C6 180°; C9-C11-N12-C13 -44°", "relative_energy_kcal_per_mol": 3.45}

## O=C(Nc1nccnn1)[C@H]1CC[C@@H]2CCCC[C@H]2OCN1

{"conformer": "1", "shape": "O1-C2-N3-C4 177°; C2-N3-C4-N5 -169°; O1-C2-C10-C11 -19°; C12 on C13 equatorial; O19 on C18 equatorial; hydrogen bond N21-H···N9 2.22 Å", "relative_energy_kcal_per_mol": 0.00}
{"conformer": "2", "shape": "O1-C2-N3-C4 178°; C2-N3-C4-N5 14°; O1-C2-C10-C11 -22°; C12 on C13 equatorial; O19 on C18 equatorial; hydrogen bond N21-H···N5 2.27 Å", "relative_energy_kcal_per_mol": 0.64}
{"conformer": "3", "shape": "O1-C2-N3-C4 174°; C2-N3-C4-N5 10°; O1-C2-C10-C11 -17°; C12 on C13 equatorial; O19 on C18 equatorial; hydrogen bond N21-H···N5 2.26 Å", "relative_energy_kcal_per_mol": 0.66}
{"conformer": "4", "shape": "O1-C2-N3-C4 -168°; C2-N3-C4-N5 174°; O1-C2-C10-C11 -109°; C12 on C13 equatorial; O19 on C18 equatorial; hydrogen bond N21-H···O1 2.15 Å", "relative_energy_kcal_per_mol": 1.64}
{"conformer": "5", "shape": "O1-C2-N3-C4 -1°; C2-N3-C4-N5 5°; O1-C2-C10-C11 77°; C12 on C13 equatorial; O19 on C18 equatorial; hydrogen bond N3-H···N21 2.11 Å", "relative_energy_kcal_per_mol": 2.48}

## O=C(Nc1nccnn1)[C@H]1CC[C@@H]2CCCC[C@@H]2OCN1

{"conformer": "1", "shape": "O1-C2-N3-C4 0°; C2-N3-C4-N5 -8°; O1-C2-C10-C11 50°; C12 on C13 axial; O19 on C18 equatorial; hydrogen bond N3-H···N21 2.06 Å", "relative_energy_kcal_per_mol": 0.00}
{"conformer": "2", "shape": "O1-C2-N3-C4 2°; C2-N3-C4-N5 173°; O1-C2-C10-C11 48°; C12 on C13 axial; O19 on C18 equatorial; hydrogen bond N3-H···N21 2.05 Å", "relative_energy_kcal_per_mol": 1.36}
{"conformer": "3", "shape": "O1-C2-N3-C4 -167°; C2-N3-C4-N5 174°; O1-C2-C10-C11 -110°; C12 on C13 axial; O19 on C18 equatorial; hydrogen bond N21-H···O1 2.14 Å", "relative_energy_kcal_per_mol": 1.84}
{"conformer": "4", "shape": "O1-C2-N3-C4 179°; C2-N3-C4-N5 -9°; O1-C2-C10-C11 -21°; C12 on C13 axial; O19 on C18 equatorial", "relative_energy_kcal_per_mol": 2.01}
{"conformer": "5", "shape": "O1-C2-N3-C4 0°; C2-N3-C4-N5 10°; O1-C2-C10-C11 -118°; C12 on C13 axial; O19 on C18 equatorial; hydrogen bond N21-H···O1 2.11 Å", "relative_energy_kcal_per_mol": 3.93}